Enthalpies of isomers (calculated, gas phase, 298.15 K):

C15H18BN3O4 (±1.4 kJ/mol)

isomer	relative enthalpy (kJ/mol)
C=C[C@H]1[C@H]2OCC[C@@H](/C=N\OC#Cc3c[nH]cn3)[C@H]2[C@@H]1B(O)O	0.0
C=C[C@H]1[C@H]2OCC[C@H](/C=N/OC#Cc3c[nH]cn3)[C@H]2[C@H]1B(O)O	19.3
C=C[C@H]1[C@H]2OCC[C@@H](/C=N\OC#Cc3c[nH]cn3)[C@@H]2[C@@H]1B(O)O	33.0
C=C[C@H]1[C@H]2OCC[C@@H](/C=N\OC#Cc3c[nH]cn3)[C@@H]2[C@H]1B(O)O	55.3

C12H11F3O2 (±3 kJ/mol)

isomer	relative enthalpy (kJ/mol)
CC(C)(C=O)c1ccc(C=O)c(C(F)(F)F)c1	0.0
C=CO[C@H]1CCc2cc(C(F)(F)F)ccc2O1	25.2
O=CC1([C@H](O)c2ccccc2C(F)(F)F)CC1	70.1

C12H13NO2S (±3 kJ/mol)

isomer	relative enthalpy (kJ/mol)
O=C1NC(=O)[C@H](C2CCC2)[C@H]1c1cccs1	0.0
COCCSC(=O)Cc1ccc(C#N)cc1	63.0
N#Cc1ccc(COC(=S)CCCO)cc1	80.1
COc1ccc(CC(=S)OCCC#N)cc1	106.4
COc1ccc(COC(=S)CCC#N)cc1	108.2
C[S@](=O)[C@@H](CC=O)Cc1ccc(C#N)cc1	112.7
COCCC(=S)OCc1ccc(C#N)cc1	118.5
CO/C(Cc1ccco1)=N/Cc1cccs1	150.0

C18H28O (±1.2 kJ/mol)

isomer	relative enthalpy (kJ/mol)
C#C[C@H]1COCC[C@]2(CCCC3CCCCC3)C[C@H]12	0.0
C#C[C@H]1COCC[C@@]2(CCCC3CCCCC3)C[C@@H]12	10.3
C#C[C@H]1COCC[C@]2(CCCC3CCCCC3)C[C@@H]12	61.9
C#C[C@H]1COCC[C@@]2(CCCC3CCCCC3)C[C@H]12	64.2

C10H19N (±0.9 kJ/mol)

isomer	relative enthalpy (kJ/mol)
C=C[C@H]1CCC[C@@H](N(C)C)C1	0.0
C=C[C@H]1CCC[C@H](N(C)C)C1	0.2

C7H10N2 (±0.8 kJ/mol)

isomer	relative enthalpy (kJ/mol)
C=CCC/N=C/CC#N	0.0
C=CCC/N=C\CC#N	14.7

C15H26O (±1.1 kJ/mol)

isomer	relative enthalpy (kJ/mol)
CCO[C@H]1[C@H](C)CC[C@@]23CCC[C@@H]2CC[C@H]13	0.0
CCO[C@H]1[C@@H](C)CC[C@]23CCC[C@H]2CC[C@@H]13	7.9
CCO[C@H]1[C@H](C)CC[C@]23CCC[C@@H]2CC[C@H]13	44.9
CCO[C@H]1[C@@H](C)CC[C@]23CCC[C@@H]2CC[C@@H]13	124.2

C13H16O3 (±1.1 kJ/mol)

isomer	relative enthalpy (kJ/mol)
C=C[C@H](OC)OC/C=C/Oc1ccccc1	0.0
C=C[C@H](OC)OC/C=C\Oc1ccccc1	0.2